**Isomers, calculated (isolated molecules, 298.15 K, machine-learned potential, ±1 kJ/mol)**

C11H12N2O2:

| isomer | enthalpy above the lowest of these (kJ/mol) |
| --- | --- |
| O=C(Cc1ccncc1)O/N=C\C1CC1 | 1.1 |
| O=C(Cc1ccncc1)O/N=C/C1CC1 | 0.0 |

C12H15NO2:

| isomer | enthalpy above the lowest of these (kJ/mol) |
| --- | --- |
| NCC(=O)/C=C\[C@@H](O)Cc1ccccc1 | 0.1 |
| NCC(=O)/C=C/[C@@H](O)Cc1ccccc1 | 0.0 |

C7H8N2O2:

| isomer | enthalpy above the lowest of these (kJ/mol) |
| --- | --- |
| COc1ncccc1/C=N\O | 7.6 |
| COc1ncccc1/C=N/O | 0.0 |

C11H15F:

| isomer | enthalpy above the lowest of these (kJ/mol) |
| --- | --- |
| C#CC[C@@H](C=C)C[C@@H](C=C)CF | 5.0 |
| C#CC[C@@H](C=C)C[C@H](C=C)CF | 0.0 |